Electron affinities of radicals (computed, isolated molecules, 298.15 K, ±0.02 eV)

radical: anion, electron affinity (eV)
CO[CH]C(=O)C=CCC(C)C: CO[CH-]C(=O)C=CCC(C)C, 1.648